Computed enthalpies of isomers (isolated molecules, 298.15 K)

C14H22N2O2Si (±0.013 eV)

| isomer | relative enthalpy (eV) |
| --- | --- |
| COC(=O)[C@@H]1CC[C@H]1[Si](C)(C)CCc1ccnnc1 | 0.000 |
| COC(=O)[C@@H]1CC[C@@H]1[Si](C)(C)CCc1ccnnc1 | 0.073 |

C6H12N2O (±0.018 eV)

| isomer | relative enthalpy (eV) |
| --- | --- |
| CCC/N=C/CC(N)=O | 0.000 |
| CC/N=C/CNC(C)=O | 0.144 |
| CC(=O)C/N=C/CCN | 0.849 |
| CN(C)C/C=N/CC=O | 1.696 |
| C/N=C(\CCN)[C@@H]1CO1 | 2.125 |

C5H11BN2O4 (±0.01 eV)

| isomer | relative enthalpy (eV) |
| --- | --- |
| CO/C(CB(O)O)=N/CC(N)=O | 0.000 |
| CO/C(CB(O)O)=N\CC(N)=O | 0.055 |

C3H6FN3O3 (±0.02 eV)

| isomer | relative enthalpy (eV) |
| --- | --- |
| O=C(NCF)NC[N+](=O)[O-] | 0.000 |
| N[C@@H](F)C(=O)NC[N+](=O)[O-] | 0.214 |
| N[C@@H](C(=O)NCF)[N+](=O)[O-] | 0.270 |

C16H20F3NO2 (±0.014 eV)

| isomer | relative enthalpy (eV) |
| --- | --- |
| CN(C)[C@@H]1C[C@](C)(OC(=O)c2ccccc2)C[C@H]1C(F)(F)F | 0.000 |
| CN(C)[C@@H]1C[C@@](C)(OC(=O)c2ccccc2)C[C@H]1C(F)(F)F | 0.031 |
| CN(C)[C@@H]1C[C@@](C)(OC(=O)c2ccccc2)C[C@@H]1C(F)(F)F | 0.146 |
| CN(C)[C@@H]1C[C@](C)(OC(=O)c2ccccc2)C[C@@H]1C(F)(F)F | 0.159 |

C12H22N2O5S2 (±0.013 eV)

| isomer | relative enthalpy (eV) |
| --- | --- |
| CO[C@@H]([C@@H]1CC[C@@H]2SCN[C@H]2C[C@H]1S(N)(=O)=O)[C@@H](O)C=O | 0.000 |
| CO[C@@H]([C@@H]1CC[C@H]2SCN[C@@H]2C[C@H]1S(N)(=O)=O)[C@@H](O)C=O | 0.012 |
| CO[C@@H]([C@@H]1CC[C@@H]2SCN[C@H]2C[C@@H]1S(N)(=O)=O)[C@H](O)C=O | 0.021 |
| CO[C@@H]([C@@H]1CC[C@H]2SCN[C@H]2C[C@H]1S(N)(=O)=O)[C@@H](O)C=O | 0.043 |

C6H6FNO (±0.018 eV)

| isomer | relative enthalpy (eV) |
| --- | --- |
| CC(=O)c1ccc(F)[nH]1 | 0.000 |
| OCc1cccnc1F | 0.042 |
| OCc1cnccc1F | 0.300 |
| OCc1cncc(F)c1 | 0.349 |
| COc1cncc(F)c1 | 0.637 |
| COc1ccncc1F | 0.666 |
| COc1cnccc1F | 0.701 |
| Fc1ccc([C@@H]2CO2)[nH]1 | 1.536 |

C9H9Cl (±0.009 eV)

| isomer | relative enthalpy (eV) |
| --- | --- |
| ClC[C@@H]1C=CC2=CC=C[C@@H]21 | 0.000 |
| ClC[C@@H]1C=CC2=CC=C[C@H]21 | 0.014 |